Enthalpies of isomers (computed, gas phase, 298.15 K)

**C11H10BF3O3 (±1.2 kJ/mol)**

| isomer | relative enthalpy (kJ/mol) |
| --- | --- |
| O=C[C@H](/C=C\c1ccc(C(F)(F)F)cc1)B(O)O | 3.8 |
| O=C[C@H](/C=C/c1ccc(C(F)(F)F)cc1)B(O)O | 0.0 |

**C9H15NO (±0.9 kJ/mol)**

| isomer | relative enthalpy (kJ/mol) |
| --- | --- |
| CC(=O)N[C@H]1CCC[C@H]2C[C@H]21 | 0.0 |
| CC(=O)N[C@H]1CCC[C@H]2C[C@@H]21 | 123.0 |
| CC(=O)N[C@H]1CCC[C@@H]2C[C@@H]21 | 5.0 |

**C14H25NS (±1.1 kJ/mol)**

| isomer | relative enthalpy (kJ/mol) |
| --- | --- |
| C[C@]12CSC[C@H](N)[C@H]1[C@H]1CCCCC[C@@H]1C2 | 8.7 |
| C[C@]12CSC[C@H](N)[C@@H]1[C@H]1CCCCC[C@H]1C2 | 14.1 |
| C[C@]12CSC[C@H](N)[C@H]1[C@@H]1CCCCC[C@H]1C2 | 0.0 |
| C[C@]12CSC[C@H](N)[C@H]1[C@H]1CCCCC[C@H]1C2 | 7.1 |

**C13H19F3N4O2 (±4 kJ/mol)**

| isomer | relative enthalpy (kJ/mol) |
| --- | --- |
| CC(=O)N[C@H]1CC[C@@H](F)CCC[C@@H]1Oc1ncnn1C(F)F | 6.7 |
| O[C@H](n1cnc(OC(F)(F)F)c1)[C@@]12CCCC[C@@H]1NCNC2 | 0.0 |

**C11H8N2O3 (±3 kJ/mol)**

| isomer | relative enthalpy (kJ/mol) |
| --- | --- |
| N#Cc1ccc([C@H]2C(=O)NC(=O)[C@@H]2O)cc1 | 0.0 |
| N#Cc1ccc(CC(=O)O/N=C/C=O)cc1 | 262.8 |
| O=c1ccn(-c2ccc([N+](=O)[O-])cc2)cc1 | 353.5 |

**C10H9FO (±2 kJ/mol)**

| isomer | relative enthalpy (kJ/mol) |
| --- | --- |
| O=CC/C=C/c1ccc(F)cc1 | 12.7 |
| O=C1CC[C@H]1c1ccc(F)cc1 | 11.2 |
| Fc1ccc([C@H]2C=COC2)cc1 | 23.6 |
| C=C[C@H](C=O)c1ccc(F)cc1 | 30.9 |
| C=CCC(=O)c1cccc(F)c1 | 0.0 |
| Fc1ccc(/C=C/[C@H]2CO2)cc1 | 101.5 |

**C13H15NO2 (±1.1 kJ/mol)**

| isomer | relative enthalpy (kJ/mol) |
| --- | --- |
| O=C(COc1ccccc1)/N=C/C1CCC1 | 0.0 |
| O=C(COc1ccccc1)/N=C\C1CCC1 | 10.9 |

**C16H19FN4O3 (±4 kJ/mol)**

| isomer | relative enthalpy (kJ/mol) |
| --- | --- |
| CCc1ccc(CN)c(O[C@](C)(F)OC(=O)c2ncnc(C)n2)c1 | 0.0 |
| CCOc1cc(CCO)cc(F)c1/N=C\c1c[nH]c(NC(C)=O)n1 | 34.7 |